## Computed conformers of CO/C(Cc1ccco1)=N\Cc1ccncc1 (gas phase, atoms numbered as in the SMILES, hydrogens last, from a machine-learned potential, ±0.4 kJ/mol)

| conformer | shape | energy above the lowest (kJ/mol) |
| --- | --- | --- |
| 1 | C1-O2-C3-C4 9°; O2-C3-C4-C5 74°; C3-C4-C5-C6 23°; C3-N10-C11-C12 -83°; N10-C11-C12-C13 107° | 0.0 |
| 2 | C1-O2-C3-C4 6°; O2-C3-C4-C5 74°; C3-C4-C5-C6 27°; C3-N10-C11-C12 -176°; N10-C11-C12-C13 0° | 0.7 |
| 3 | C1-O2-C3-C4 9°; O2-C3-C4-C5 73°; C3-C4-C5-C6 23°; C3-N10-C11-C12 180°; N10-C11-C12-C13 4° | 0.8 |
| 4 | C1-O2-C3-C4 5°; O2-C3-C4-C5 73°; C3-C4-C5-C6 35°; C3-N10-C11-C12 -176°; N10-C11-C12-C13 164° | 1.1 |
| 5 | C1-O2-C3-C4 11°; O2-C3-C4-C5 69°; C3-C4-C5-C6 34°; C3-N10-C11-C12 75°; N10-C11-C12-C13 39° | 3.9 |